## Calculated heats of reaction (gas phase, 298.15 K, machine-learned potential, ±0.6 kcal/mol)

reaction,type,ΔH (kcal/mol),Gibbs energy of reaction (kcal/mol)
CP(CCl)C(O)CC=O + Cl (hydrogen chloride) = CP(C)C(O)CC=O + ClCl (chlorine),reverse of the chlorination of a saturated carbon,26.1,25.6
CP(C)C(O)CC=NO + O (water) = CP(C)C(O)CC=O + NO (hydroxylamine),reverse of the oxime formation,10.7,8.7
CC(N)=O (acetamide) + CNCOC = COCNCC(N)=O + C (methane),reverse of the exchange of groups with methane,-5.5,-2.3
COCNCC(=O)O + N (ammonia) = COCNCC(N)=O + O (water),reverse of the hydrolysis of the C(=O)-N bond,-2.2,-2.5
CC (ethane) + COC(C)(C)OC = CCC(C)(OC)OC + C (methane),reverse of the exchange of groups with methane,-2.3,-1.6
CC (ethane) + CCC(OC)OC = CCC(C)(OC)OC + C (methane),reverse of the exchange of groups with methane,-6.4,-4.9
CSCN + O=C(O)OCF = CSCNC(=O)OCF + O (water),reverse of the hydrolysis of the C(=O)-N bond,-9.0,-7.7
CSC(Cl)NC(=O)OCF + Cl (hydrogen chloride) = CSCNC(=O)OCF + ClCl (chlorine),reverse of the chlorination of a saturated carbon,27.6,27.0
CC(=O)C(O)S + [H][H] (hydrogen) = CC(O)C(O)S,reverse of the loss of hydrogen from the alcohol,-15.9,-6.4
C=CC(O)S + O (water) = CC(O)C(O)S,reverse of the loss of water,-15.2,-3.7
OCCCC(Br)CC1CC1 = OCCCC=CC1CC1 + Br (hydrogen bromide),reverse of the addition of hydrogen bromide to the C=C bond,16.8,6.1
OCCCC(O)CC1CC1 = OCCCC=CC1CC1 + O (water),reverse of the addition of water to the C=C bond,9.2,-2.8
CCN (ethylamine) + CNC(=O)OC = CNC(=O)OCCN + C (methane),reverse of the exchange of groups with methane,-5.7,-3.3
NCCOC(=O)NCCl + Cl (hydrogen chloride) = CNC(=O)OCCN + ClCl (chlorine),reverse of the chlorination of a saturated carbon,30.2,28.4
CC=CC(C)F = CC#CC(C)F + [H][H] (hydrogen),reverse of the hydrogenation of the C#C bond to C=C,41.4,31.8
CC#CC(C)(F)Cl + Cl (hydrogen chloride) = CC#CC(C)F + ClCl (chlorine),reverse of the chlorination of a saturated carbon,29.5,28.8
CC(C#N)=CC(C)C + O (water) = CC(C)CC(C)(O)C#N,reverse of the loss of water,-4.8,7.2
CC(C)(Cl)CC(C)(O)C#N + Cl (hydrogen chloride) = CC(C)CC(C)(O)C#N + ClCl (chlorine),reverse of the chlorination of a saturated carbon,32.5,31.0
SCN=NCCl + Cl (hydrogen chloride) = CN=NCS + ClCl (chlorine),reverse of the chlorination of a saturated carbon,26.2,25.6
CN=NC(S)Cl + Cl (hydrogen chloride) = CN=NCS + ClCl (chlorine),reverse of the chlorination of a saturated carbon,27.3,26.8
CC(=O)O (acetic acid) + CSCC(C)C = CSCC(C)(C)C(=O)O + C (methane),reverse of the exchange of groups with methane,-2.8,0.6
COC(=O)C(C)(C)CSC + O (water) = CSCC(C)(C)C(=O)O + CO (methanol),reverse of the esterification with methanol,5.5,4.2
CC(C)CCOO = C=C(C)CCOO + [H][H] (hydrogen),reverse of the hydrogenation of the C=C bond,27.5,19.4
CC(C)(Cl)CCOO = C=C(C)CCOO + Cl (hydrogen chloride),reverse of the addition of hydrogen chloride to the C=C bond,16.9,5.3